Computed geometry and vibrations of OCCc1nc(B(O)O)ccc1C(F)F, C8H10BF2NO3 (gas phase, Å, at the energy minimum)

25
C8H10BF2NO3
O 1.1694 0.6688 3.7709
C 1.0648 0.2276 2.4314
C -0.1352 0.8405 1.7125
C -0.1750 0.3890 0.2800
N -0.7497 -0.7942 0.0578
C -0.7960 -1.2951 -1.1951
B -1.5099 -2.7091 -1.2898
O -1.6494 -3.4170 -2.4413
O -2.0073 -3.2428 -0.1546
C -0.2510 -0.5979 -2.2690
C 0.3610 0.6281 -2.0494
C 0.4042 1.1310 -0.7583
C 1.0390 2.4626 -0.4776
F 1.7897 2.8642 -1.5327
F 0.0773 3.4093 -0.2940
H 0.4387 0.2990 4.2697
H 1.0062 -0.8620 2.3706
H 1.9916 0.5333 1.9457
H -0.0915 1.9249 1.7965
H -1.0527 0.5047 2.1959
H -1.2750 -2.9883 -3.2092
H -1.8313 -2.6294 0.5689
H -0.2978 -1.0003 -3.2721
H 0.8025 1.1867 -2.8613
H 1.6771 2.4663 0.4046

Vibrational wavenumbers, cm⁻¹: 40, 46, 55, 65, 96, 111, 128, 182, 209, 251, 270, 292, 320, 352, 387, 412, 475, 481, 523, 547, 558, 620, 630, 696, 711, 726, 785, 797, 845, 878, 928, 997, 1002, 1028, 1047, 1077, 1082, 1096, 1102, 1142, 1162, 1184, 1224, 1261, 1286, 1311, 1320, 1379, 1389, 1396, 1408, 1417, 1426, 1486, 1499, 1512, 1523, 1622, 1640, 3032, 3066, 3087, 3102, 3127, 3179, 3216, 3768, 3844, 3909
Zero-point energy: 118.3 kcal/mol
Entropy at 298.15 K (vibrations below 60 cm^-1 counted as 60): 512.6 J/(mol K)
Rotational constants (GHz): 0.736, 0.381, 0.269